**Computed electron affinities of radicals (gas phase, 298.15 K, machine-learned potential, ±0.5 kcal/mol)**

radical,anion,electron affinity (kcal/mol)
[CH2]C(=O)CCCC(C)(C)C,[CH2-]C(=O)CCCC(C)(C)C,44.0
CC(=O)[CH]CCC(C)(C)C,CC(=O)[CH-]CCC(C)(C)C,41.4
[CH2]C(=O)CCCC(F)(F)F,[CH2-]C(=O)CCCC(F)(F)F,50.3
CC(=O)[CH]CCC(F)(F)F,CC(=O)[CH-]CCC(F)(F)F,48.5
[CH2]C(=O)CCC(Cl)=C=O,[CH2-]C(=O)CCC(Cl)=C=O,48.8
C=Cc1ccc2c(c1)[N]C(N(C)C)=N2,C=Cc1ccc2nc(N(C)C)[n-]c2c1,58.6